Vibrations (computed, isolated molecules, harmonic):

CCOc1cc([C@H](CNc2ccccc2)N(C)C)c(NC)cn1, C18H26N4O

Harmonic vibrations (cm^-1): 17, 40, 46, 60, 64, 75, 80, 99, 102, 108, 144, 164, 180, 205, 238, 247, 254, 264, 270, 276, 296, 318, 337, 358, 366, 400, 414, 418, 450, 469, 488, 516, 520, 556, 558, 569, 625, 628, 646, 657, 681, 706, 764, 768, 782, 805, 818, 820, 835, 888, 890, 897, 903, 920, 960, 977, 993, 1010, 1020, 1044, 1054, 1063, 1070, 1081, 1095, 1100, 1121, 1136, 1142, 1146, 1164, 1171, 1177, 1185, 1188, 1201, 1214, 1252, 1265, 1275, 1294, 1297, 1301, 1335, 1340, 1352, 1354, 1364, 1373, 1385, 1410, 1419, 1442, 1445, 1465, 1471, 1473, 1494, 1494, 1496, 1499, 1500, 1505, 1507, 1515, 1520, 1524, 1530, 1532, 1545, 1550, 1616, 1636, 1654, 1662, 2932, 2950, 2953, 2988, 3049, 3051, 3064, 3080, 3088, 3091, 3092, 3117, 3130, 3136, 3136, 3137, 3139, 3166, 3182, 3191, 3199, 3201, 3205, 3211, 3573, 3585
Zero-point energy: 266.0 kcal/mol
Entropy at 298.15 K (vibrations below 60 cm^-1 counted as 60): 662.7 J/(mol K)
Rotational constants (GHz): 0.374, 0.172, 0.144

Cc1ccc(F)cc1S, C7H7FS

Harmonic vibrations (cm^-1): 135, 145, 180, 211, 254, 310, 340, 416, 450, 470, 482, 579, 699, 705, 749, 823, 882, 919, 944, 958, 1016, 1062, 1080, 1148, 1216, 1268, 1293, 1312, 1417, 1428, 1492, 1506, 1530, 1629, 1652, 2718, 3028, 3092, 3131, 3184, 3208, 3220
Zero-point energy: 74.7 kcal/mol
Entropy at 298.15 K (vibrations below 60 cm^-1 counted as 60): 377.9 J/(mol K)
Rotational constants (GHz): 2.251, 1.062, 0.726

C/C=C/c1cccc(O)c1, C9H10O

Harmonic vibrations (cm^-1): 34, 119, 132, 195, 233, 287, 325, 334, 378, 455, 464, 536, 599, 623, 694, 768, 774, 818, 886, 890, 937, 978, 989, 999, 1016, 1066, 1105, 1129, 1178, 1181, 1218, 1279, 1332, 1333, 1347, 1361, 1418, 1488, 1499, 1510, 1528, 1634, 1666, 1711, 3032, 3092, 3120, 3138, 3156, 3171, 3183, 3202, 3203, 3847
Zero-point energy: 103.8 kcal/mol
Entropy at 298.15 K (vibrations below 60 cm^-1 counted as 60): 399.2 J/(mol K)
Rotational constants (GHz): 2.775, 0.751, 0.594